## Enthalpies of isomers, calculated (isolated molecules, 298.15 K, machine-learned potential, ±0.3 kcal/mol)

### C15H13BrF3N3OS

isomer: ΔH relative to the lowest isomer listed (kcal/mol)
- FC(F)(F)O[C@H]1C[C@H](/N=N/c2ccc3cccnc3c2)SC[C@H]1Br: 0.0
- FC(F)(F)O[C@H]1C[C@@H](/N=N/c2ccc3cccnc3c2)SC[C@H]1Br: 0.3

### C5H9NO2S

- CS[C@H]1COC(=O)[C@@H]1N: 0.0
- CS[C@H]1COC(=O)[C@H]1N: 0.2

### C10H12N2O

- N/C=C\C(=O)Cc1ccc(N)cc1: 0.0
- N/C=C/C(=O)Cc1ccc(N)cc1: 4.8

### C15H17F4NS

- C[C@H](C1CC1)[C@]1(S)CC[C@@](F)(C(F)(F)F)c2ncccc21: 0.0
- C[C@H](C1CC1)[C@]1(S)CC[C@](F)(C(F)(F)F)c2ncccc21: 0.4
- C[C@H](C1CC1)[C@@]1(S)CC[C@](F)(C(F)(F)F)c2ncccc21: 0.5
- C[C@H](C1CC1)[C@@]1(S)CC[C@@](F)(C(F)(F)F)c2ncccc21: 2.2